## Bonds broken and formed, calculated (isolated molecules, 298.15 K, bond dissociation enthalpies in kcal/mol, from a machine-learned potential, ±0.5 kcal/mol)

O=[N+]([O-])c1nc(F)co1 + C (methane) → Cc1nc(F)co1 + O=[NH+][O-]; broken C-N in O=[N+]([O-])c1nc(F)co1 67.9, C-H in C (methane) 104.7; formed C-C in Cc1nc(F)co1 114.7, N-H in O=[NH+][O-] 70.4; ΔH 172.6 - 185.1 = -12.5 kcal/mol